**Electron affinities of radicals, computed (isolated molecules, 298.15 K, machine-learned potential, ±0.5 kcal/mol)**

radical	anion	electron affinity (kcal/mol)
CC(C)CC(O)(O)C[NH]	CC(C)CC(O)(O)C[NH-]	40.1
CC([NH])(O)O	CC([NH-])(O)O	40.3
CC(C)C([O])(O)CCN	CC(C)C([O-])(O)CCN	56.8
CC(C)C(C)([O])O	CC(C)C(C)([O-])O	57.3
CC([O])(O)B(O)O	CC([O-])(O)B(O)O	57.9
CC(N)([O])O	CC(N)([O-])O	58.1
CC(C)C(O)(O)[CH]C=O	CC(C)C(O)(O)[CH-]C=O	61.6
CC(C)CC([O])(O)CN	CC(C)CC([O-])(O)CN	62.5
CC(C)C([O])(O)Cc1ccccc1	CC(C)C([O-])(O)Cc1ccccc1	63.1
CC([O])(O)C(F)F	CC([O-])(O)C(F)F	67.2
CC(C)C([O])(O)CC=O	CC(C)C([O-])(O)CC=O	68.2
CC(C)CC([O])(O)CCO	CC(C)CC([O-])(O)CCO	69.3
CC([O])(O)C(=O)O	CC([O-])(O)C(=O)O	74.0
CC([O])(O)C#N	CC([O-])(O)C#N	80.0